**Geometry and vibrations (computed, isolated molecules, Å, at the energy minimum)**

NS(=O)(=O)c1nc(COC(=O)CB(O)O)nc(B(O)O)n1, C6H10B2N4O8S:

31
NS(=O)(=O)c1nc(COC(=O)CB(O)O)nc(B(O)O)n1
O 0.01 2.60 -0.04
C 0.16 -1.41 0.49
N -4.74 -1.71 -0.12
H 2.48 0.80 -1.82
O 1.48 -3.41 1.27
C 2.29 2.99 -0.48
H 2.20 3.55 0.44
C 0.98 2.48 -0.97
H 4.73 0.96 0.68
H 0.57 -3.67 1.45
H -1.96 2.34 0.29
N -2.22 -0.21 0.15
C -1.19 1.90 -0.33
O 3.18 0.67 -1.16
O 2.73 -1.70 0.31
C -2.09 -1.48 0.50
B 1.54 -2.20 0.70
O 0.80 1.95 -2.04
H 2.71 -0.86 -0.17
C -1.06 0.44 0.01
H -4.64 -1.93 -1.10
H 2.72 3.63 -1.26
S -3.61 -2.40 0.81
H -4.88 -0.73 0.07
H -1.45 1.99 -1.38
B 3.27 1.74 -0.32
N -0.96 -2.13 0.70
O 4.18 1.75 0.67
O -3.93 -2.10 2.16
N 0.14 -0.11 0.15
O -3.42 -3.72 0.34

Frequencies (harmonic, cm-1): 16, 20, 32, 55, 84, 86, 94, 100, 118, 141, 163, 171, 198, 230, 255, 268, 284, 310, 330, 340, 353, 384, 441, 452, 455, 483, 493, 509, 544, 558, 585, 604, 616, 626, 644, 650, 709, 717, 726, 746, 796, 821, 839, 849, 887, 909, 915, 935, 1008, 1028, 1048, 1059, 1070, 1087, 1090, 1127, 1135, 1146, 1192, 1211, 1261, 1296, 1311, 1328, 1358, 1377, 1430, 1441, 1445, 1459, 1471, 1476, 1519, 1554, 1597, 1598, 1765, 3067, 3080, 3153, 3160, 3542, 3661, 3701, 3730, 3817, 3843
Zero-point energy: 563 kJ/mol
Entropy at 298.15 K (vibrations below 60 cm^-1 counted as 60): 616.5 J/(mol K)
Rotational constants (GHz): 0.503, 0.168, 0.135

NS(=O)(=O)c1nc(Cc2ccncn2)ns1, C7H7N5O2S2:

23
NS(=O)(=O)c1nc(Cc2ccncn2)ns1
C -2.31 0.29 -0.65
C 0.36 1.62 1.31
H -1.51 -2.49 -1.19
H -1.70 -1.76 -2.71
H 3.66 -1.64 1.93
H 1.79 -0.23 2.81
N 1.90 0.81 -0.37
C 3.15 -0.93 1.29
N -1.29 0.18 0.15
N -1.42 2.46 -0.16
S -3.24 -1.10 -1.24
C 2.91 0.03 -0.73
H 0.67 2.66 1.26
H 0.06 1.39 2.34
N -2.14 -2.11 -1.88
O -4.03 -0.59 -2.31
C 1.50 0.72 0.90
N 3.56 -0.85 0.03
S -2.65 1.90 -1.08
O -3.80 -1.74 -0.11
C -0.82 1.44 0.41
C 2.11 -0.15 1.79
H 3.23 0.11 -1.76

Frequencies (harmonic, cm-1): 16, 22, 32, 51, 112, 114, 186, 238, 273, 287, 302, 326, 356, 370, 405, 461, 496, 504, 563, 582, 601, 637, 652, 688, 715, 755, 801, 831, 850, 885, 898, 954, 983, 983, 1010, 1021, 1087, 1099, 1115, 1179, 1186, 1218, 1222, 1249, 1321, 1336, 1362, 1422, 1443, 1446, 1469, 1507, 1528, 1594, 1606, 1631, 3066, 3124, 3179, 3190, 3210, 3536, 3655
Zero-point energy: 412 kJ/mol
Entropy at 298.15 K (vibrations below 60 cm^-1 counted as 60): 502.3 J/(mol K)
Rotational constants (GHz): 0.796, 0.260, 0.225

NS(=O)(=O)c1nc(NC(=O)Nc2ccccc2)no1, C9H9N5O4S:

28
NS(=O)(=O)c1nc(NC(=O)Nc2ccccc2)no1
O 0.06 1.15 2.77
H -0.42 2.45 -1.12
C 0.13 -1.97 -1.61
C 0.06 -2.14 -2.99
O -1.23 3.11 4.80
H -1.34 5.10 3.06
S -0.11 3.51 4.02
C -0.12 2.45 2.58
H 0.09 -0.74 0.05
N 0.01 -0.72 -0.96
C -0.19 0.48 -1.55
C 0.46 -4.34 -1.32
N -0.27 1.57 -0.66
C 0.19 -3.42 -3.52
H 0.39 -2.93 0.30
H 0.33 5.35 2.86
H -0.10 -1.29 -3.63
O -0.31 0.71 -2.73
H 0.62 -5.18 -0.66
C 0.39 -4.52 -2.70
C -0.17 1.61 0.70
N 0.02 0.58 1.48
N -0.26 2.82 1.36
H 0.13 -3.55 -4.59
C 0.33 -3.07 -0.78
N -0.41 4.97 3.43
O 1.22 3.49 4.51
H 0.49 -5.51 -3.12

Frequencies (harmonic, cm-1): 16, 22, 33, 56, 74, 90, 124, 130, 184, 243, 249, 273, 308, 326, 347, 373, 398, 413, 466, 474, 512, 518, 529, 540, 557, 622, 625, 650, 696, 704, 716, 752, 766, 769, 827, 849, 883, 920, 924, 946, 987, 1005, 1006, 1018, 1030, 1054, 1086, 1088, 1113, 1174, 1203, 1223, 1261, 1276, 1289, 1319, 1349, 1362, 1460, 1484, 1499, 1537, 1592, 1597, 1611, 1636, 1655, 1668, 1788, 3172, 3188, 3198, 3212, 3257, 3526, 3548, 3644, 3668
Zero-point energy: 524 kJ/mol
Entropy at 298.15 K (vibrations below 60 cm^-1 counted as 60): 552.2 J/(mol K)
Rotational constants (GHz): 1.106, 0.126, 0.116

NS(=O)(=O)c1nc(S(=O)(=O)[C@@H]2C[C@@H]3CC[C@@H]3CN2)nn1C(F)(F)F, C10H14F3N5O4S2:

38
NS(=O)(=O)c1nc(S(=O)(=O)[C@@H]2C[C@@H]3CC[C@@H]3CN2)nn1C(F)(F)F
H 1.72 2.04 -2.85
F -4.23 0.78 -1.34
N -2.15 1.54 0.13
C 0.97 -2.91 -0.13
N -2.18 1.70 -1.21
F -4.04 2.88 -1.75
N 1.10 2.74 -3.21
C 0.40 -0.10 2.14
N -0.07 1.94 -0.68
O 0.84 2.49 2.17
O -0.42 0.99 -4.01
S -0.43 2.25 -3.36
H 1.33 -3.72 1.85
C 2.42 -2.36 -0.08
N -0.69 -1.01 1.84
C 1.56 -0.33 1.19
H 2.86 -1.81 2.08
H 2.73 -1.66 -0.86
C 0.94 -2.80 1.41
C -0.93 1.95 -1.67
C 2.09 -1.76 1.31
H 2.35 0.40 1.38
H -1.51 -0.75 2.37
F -3.28 1.44 -3.15
H -1.14 -3.04 1.88
H -0.13 -2.51 3.23
O -1.39 1.63 2.92
C -0.87 1.68 0.40
S -0.25 1.56 2.06
H 3.15 -3.16 0.00
H 0.28 -2.20 -0.59
C -3.46 1.70 -1.87
H 0.82 -3.90 -0.56
O -1.20 3.36 -3.81
C -0.31 -2.39 2.15
H 1.19 -0.15 0.18
H 0.74 -0.15 3.19
H 1.20 3.64 -2.77

Frequencies (harmonic, cm-1): 12, 14, 24, 38, 56, 75, 94, 115, 122, 129, 147, 172, 207, 215, 228, 243, 268, 279, 286, 309, 337, 348, 362, 391, 433, 443, 451, 458, 480, 482, 503, 543, 553, 580, 598, 612, 637, 641, 662, 668, 716, 746, 765, 791, 797, 823, 892, 906, 915, 918, 935, 954, 969, 998, 1009, 1060, 1071, 1088, 1097, 1098, 1134, 1155, 1172, 1188, 1190, 1196, 1219, 1222, 1246, 1259, 1264, 1272, 1276, 1282, 1287, 1322, 1325, 1329, 1337, 1351, 1373, 1394, 1399, 1407, 1414, 1453, 1463, 1482, 1493, 1503, 1503, 1505, 1512, 1600, 2933, 2957, 3059, 3062, 3063, 3073, 3076, 3080, 3116, 3119, 3135, 3512, 3538, 3651
Zero-point energy: 728 kJ/mol
Entropy at 298.15 K (vibrations below 60 cm^-1 counted as 60): 646.2 J/(mol K)
Rotational constants (GHz): 0.298, 0.147, 0.132